**Electron affinities of radicals (computed, gas phase, 298.15 K, from a machine-learned potential, ±0.4 kcal/mol)**

| radical | anion | electron affinity (kcal/mol) |
| --- | --- | --- |
| COC(=O)[CH]N=CSC | COC(=O)[CH-]N=CSC | 41.9 |
| CC1=N[N]C(S)=C1 | Cc1cc(S)[n-]n1 | 62.3 |
| Cc1cc(C([O])=O)ns1 | Cc1cc(C(=O)[O-])ns1 | 84.9 |
| CSCCC(C)[S] | CSCCC(C)[S-] | 49.8 |
| [NH]C(=O)CCCO | [NH-]C(=O)CCCO | 77.2 |
| NC(=O)[CH]CCO | NC(=O)[CH-]CCO | 43.5 |